Tautomeric equilibria, calculated (isolated molecules, 298.15 K, machine-learned potential, ±0.7 kcal/mol):

tautomer A,tautomer B,ΔH (A to B) (kcal/mol),ΔG (A to B) (kcal/mol)
C=CC(Cc1ccccc1)OC=CN=C(C)O,C=CC(Cc1ccccc1)OC=CNC(C)=O,-14.4,-14.3
C=CC(Cc1ccccc1)OC=CNC(=C)O,C=CC(Cc1ccccc1)OC=CNC(C)=O,-29.1,-28.6